**Computed conformers of COC/C=C(/C(=O)O)C1CC1 (gas phase, atoms numbered as in the SMILES, hydrogens last, ±0.1 kcal/mol)**

conformer: shape | relative energy (kcal/mol)
- 1: C1-O2-C3-C4 179°; O2-C3-C4-C5 149°; C4-C5-C6-O7 170°; C5-C6-O8-H18 178°; C4-C5-C9-C10 44° | 0.00
- 2: C1-O2-C3-C4 -176°; O2-C3-C4-C5 -122°; C4-C5-C6-O7 170°; C5-C6-O8-H18 179°; C4-C5-C9-C10 119° | 0.16
- 3: C1-O2-C3-C4 -71°; O2-C3-C4-C5 144°; C4-C5-C6-O7 170°; C5-C6-O8-H18 178°; C4-C5-C9-C10 116° | 0.17
- 4: C1-O2-C3-C4 70°; O2-C3-C4-C5 -144°; C4-C5-C6-O7 10°; C5-C6-O8-H18 178°; C4-C5-C9-C10 -114° | 0.45
- 5: C1-O2-C3-C4 71°; O2-C3-C4-C5 -139°; C4-C5-C6-O7 -15°; C5-C6-O8-H18 -178°; C4-C5-C9-C10 125° | 0.66